**Conformers, calculated (gas phase, atoms numbered as in the SMILES, hydrogens last, from a machine-learned potential, ±0.1 kcal/mol)**

**CS[C@H]1OC[C@H](C(=O)N(C)c2ccncc2NO)C[C@@H](C)[C@@H]1NO**

{"conformer": "1", "shape": "C1-S2-C3-O4 -58°; C5-C6-C7-O8 -38°; C6-C7-N9-C10 170°; C7-N9-C11-C12 100°; C15-C16-N17-O18 31°", "delta_e_kcal_per_mol": 0.00}
{"conformer": "2", "shape": "C1-S2-C3-O4 67°; C5-C6-C7-O8 -90°; C6-C7-N9-C10 8°; C7-N9-C11-C12 -126°; C15-C16-N17-O18 8°; hydrogen bond N17-H···O8 1.91 Å", "delta_e_kcal_per_mol": 1.04}
{"conformer": "3", "shape": "C1-S2-C3-O4 -52°; C5-C6-C7-O8 -37°; C6-C7-N9-C10 169°; C7-N9-C11-C12 100°; C15-C16-N17-O18 30°", "delta_e_kcal_per_mol": 2.90}
{"conformer": "4", "shape": "C1-S2-C3-O4 -51°; C5-C6-C7-O8 -91°; C6-C7-N9-C10 8°; C7-N9-C11-C12 -125°; C15-C16-N17-O18 7°; hydrogen bond N17-H···O8 1.93 Å", "delta_e_kcal_per_mol": 3.48}
{"conformer": "5", "shape": "C1-S2-C3-O4 68°; C5-C6-C7-O8 -88°; C6-C7-N9-C10 10°; C7-N9-C11-C12 -56°; C15-C16-N17-O18 25°", "delta_e_kcal_per_mol": 4.18}

**CS[C@H]1OC[C@@H](C(=O)N(C)c2ccncc2NO)C[C@H](C)[C@@H]1NO**

{"conformer": "1", "shape": "C1-S2-C3-O4 68°; C5-C6-C7-O8 58°; C6-C7-N9-C10 179°; C7-N9-C11-C12 -62°; C15-C16-N17-O18 29°", "delta_e_kcal_per_mol": 0.00}
{"conformer": "2", "shape": "C1-S2-C3-O4 60°; C5-C6-C7-O8 90°; C6-C7-N9-C10 170°; C7-N9-C11-C12 132°; C15-C16-N17-O18 122°", "delta_e_kcal_per_mol": 0.82}
{"conformer": "3", "shape": "C1-S2-C3-O4 64°; C5-C6-C7-O8 26°; C6-C7-N9-C10 -170°; C7-N9-C11-C12 -132°; C15-C16-N17-O18 -123°", "delta_e_kcal_per_mol": 4.02}
{"conformer": "4", "shape": "C1-S2-C3-O4 57°; C5-C6-C7-O8 41°; C6-C7-N9-C10 -171°; C7-N9-C11-C12 -107°; C15-C16-N17-O18 -22°", "delta_e_kcal_per_mol": 6.08}
{"conformer": "5", "shape": "C1-S2-C3-O4 67°; C5-C6-C7-O8 120°; C6-C7-N9-C10 -1°; C7-N9-C11-C12 -124°; C15-C16-N17-O18 12°; hydrogen bond N17-H···O8 1.92 Å", "delta_e_kcal_per_mol": 6.43}